**Geometry and vibrations, computed (gas phase, Å, at the energy minimum)**

C1C[C@@H]2C[C@@H](SC[C@H]3CCSO3)C[C@@H]2CS1, C12H20OS3

36
C1C[C@@H]2C[C@@H](SC[C@H]3CCSO3)C[C@@H]2CS1
C 0.65 -2.94 -2.64
C 1.06 -1.89 -1.62
C 0.73 -0.47 -2.06
C 0.92 0.52 -0.91
C -0.37 0.37 -0.07
S -0.97 1.92 0.66
C 0.47 2.55 1.54
C 0.82 1.84 2.84
C -0.36 1.68 3.82
C -0.63 0.18 3.97
S 1.00 -0.54 3.72
O 1.30 0.54 2.48
C -1.44 -0.16 -1.05
C -0.75 -0.25 -2.41
C -1.34 -1.26 -3.38
S -1.14 -2.98 -2.86
H 0.93 -3.94 -2.32
H 1.12 -2.75 -3.61
H 2.14 -1.96 -1.45
H 0.58 -2.12 -0.67
H 1.37 -0.21 -2.91
H 1.81 0.33 -0.31
H 0.98 1.54 -1.30
H -0.20 -0.34 0.74
H 1.33 2.54 0.88
H 0.23 3.59 1.76
H 1.63 2.38 3.33
H -1.25 2.19 3.45
H -0.09 2.10 4.79
H -1.00 -0.09 4.96
H -1.31 -0.18 3.20
H -2.32 0.48 -1.09
H -1.78 -1.15 -0.73
H -0.82 0.73 -2.89
H -2.42 -1.10 -3.49
H -0.89 -1.15 -4.37

Vibrational wavenumbers, cm⁻¹: 15, 32, 36, 55, 105, 120, 144, 159, 210, 240, 259, 277, 296, 327, 340, 369, 379, 458, 485, 534, 574, 592, 628, 638, 681, 711, 720, 733, 768, 776, 800, 813, 819, 868, 880, 885, 924, 941, 960, 987, 987, 1016, 1025, 1028, 1032, 1048, 1068, 1091, 1106, 1108, 1145, 1148, 1173, 1182, 1200, 1222, 1234, 1253, 1275, 1284, 1286, 1291, 1305, 1306, 1314, 1323, 1331, 1341, 1352, 1353, 1360, 1380, 1393, 1410, 1450, 1466, 1469, 1473, 1484, 1488, 1496, 1502, 3008, 3021, 3026, 3027, 3031, 3037, 3041, 3050, 3056, 3068, 3071, 3075, 3093, 3094, 3099, 3106, 3108, 3113, 3122, 3141
Zero-point energy: 808 kJ/mol
Entropy at 298.15 K (vibrations below 60 cm^-1 counted as 60): 534.4 J/(mol K)
Rotational constants (GHz): 0.752, 0.205, 0.185

C1C[C@@H]2C[C@@H](SC[C@H]3CCSO3)C[C@H]2CS1, C12H20OS3

36
C1C[C@@H]2C[C@@H](SC[C@H]3CCSO3)C[C@H]2CS1
C -0.42 4.57 0.64
C -0.29 3.55 -0.48
C -0.11 2.15 0.08
C 0.01 1.02 -0.93
C -0.24 -0.26 -0.09
S 1.29 -1.09 0.41
C 1.88 -1.78 -1.15
C 1.28 -3.13 -1.53
C 1.38 -4.21 -0.43
C -0.04 -4.57 -0.01
S -0.98 -4.30 -1.52
O -0.11 -2.90 -1.82
C -0.95 0.22 1.20
C -1.29 1.69 0.94
C -1.48 2.55 2.17
S -1.84 4.27 1.73
H 0.49 4.59 1.24
H -0.58 5.58 0.25
H 0.56 3.82 -1.11
H -1.19 3.59 -1.11
H 0.78 2.15 0.72
H 0.97 1.01 -1.44
H -0.77 1.12 -1.69
H -0.84 -0.98 -0.64
H 2.96 -1.90 -1.05
H 1.70 -1.06 -1.95
H 1.76 -3.48 -2.45
H 1.94 -3.84 0.42
H 1.88 -5.09 -0.83
H -0.41 -3.91 0.77
H -0.14 -5.61 0.29
H -0.27 0.16 2.05
H -1.82 -0.39 1.43
H -2.20 1.76 0.33
H -0.59 2.51 2.80
H -2.33 2.21 2.77

Vibrational wavenumbers, cm⁻¹: 17, 26, 32, 58, 95, 108, 164, 168, 204, 227, 265, 280, 299, 320, 330, 360, 397, 446, 484, 493, 536, 574, 623, 635, 682, 699, 715, 723, 764, 778, 791, 811, 842, 872, 885, 889, 921, 943, 953, 987, 993, 1017, 1026, 1028, 1065, 1078, 1082, 1093, 1101, 1131, 1144, 1148, 1162, 1181, 1186, 1224, 1234, 1254, 1267, 1274, 1284, 1290, 1305, 1312, 1318, 1329, 1330, 1339, 1352, 1354, 1362, 1380, 1398, 1412, 1450, 1467, 1469, 1474, 1484, 1488, 1490, 1496, 2980, 3014, 3020, 3021, 3024, 3029, 3032, 3037, 3056, 3067, 3069, 3072, 3093, 3096, 3101, 3105, 3109, 3120, 3129, 3141
Zero-point energy: 807 kJ/mol
Entropy at 298.15 K (vibrations below 60 cm^-1 counted as 60): 536.9 J/(mol K)
Rotational constants (GHz): 1.046, 0.156, 0.151